**Reaction energies, computed (gas phase, 298.15 K, ±2 kJ/mol)**

reaction: type, ΔH (kJ/mol), Gibbs energy of reaction (kJ/mol)
- OCc1ncon1 ⇌ O=Cc1ncon1 + [H][H]: loss of hydrogen from the alcohol, 91, 56
- OCc1ncon1 + ClCl ⇌ OCc1noc(Cl)n1 + Cl: chlorination of the aromatic ring, -105, -103
- OCc1ncon1 + ClCl ⇌ OC(Cl)c1ncon1 + Cl: chlorination of a saturated carbon, -129, -125
- OCc1ncon1 + O[N+](=O)[O-] ⇌ O=[N+]([O-])c1nc(CO)no1 + O: nitration of the aromatic ring with nitric acid, -62, -57
- OCc1nncnc1F + O[N+](=O)[O-] ⇌ O=[N+]([O-])c1nnc(CO)c(F)n1 + O: nitration of the aromatic ring with nitric acid, -80, -75
- OCc1nncnc1F + ClCl ⇌ OCc1nnc(Cl)nc1F + Cl: chlorination of the aromatic ring, -114, -112
- OCc1nncnc1F ⇌ O=Cc1nncnc1F + [H][H]: loss of hydrogen from the alcohol, 93, 57
- OCc1nncnc1F + C ⇌ CO + Cc1nncnc1F: exchange of groups with methane, 17, 8
- OCc1nncnc1F + ClCl ⇌ OC(Cl)c1nncnc1F + Cl: chlorination of a saturated carbon, -130, -126
- OCc1nncs1 + O[N+](=O)[O-] ⇌ O=[N+]([O-])c1nnc(CO)s1 + O: nitration of the aromatic ring with nitric acid, -82, -77
- OCc1nncs1 + C ⇌ CO + Cc1nncs1: exchange of groups with methane, 16, 7
- OCc1nncs1 + ClCl ⇌ OCc1nnc(Cl)s1 + Cl: chlorination of the aromatic ring, -102, -101
- OCc1nncs1 ⇌ O=Cc1nncs1 + [H][H]: loss of hydrogen from the alcohol, 75, 40
- OCc1nncs1 + ClCl ⇌ OC(Cl)c1nncs1 + Cl: chlorination of a saturated carbon, -131, -127
- OCc1nnon1 ⇌ O=Cc1nnon1 + [H][H]: loss of hydrogen from the alcohol, 93, 57
- OCc1nnon1 + C ⇌ CO + Cc1nnon1: exchange of groups with methane, 7, -1
- OCc1nnon1 + ClCl ⇌ OC(Cl)c1nnon1 + Cl: chlorination of a saturated carbon, -124, -120
- OCc1nnsn1 + ClCl ⇌ OC(Cl)c1nnsn1 + Cl: chlorination of a saturated carbon, -129, -126
- OCc1nnsn1 ⇌ O=Cc1nnsn1 + [H][H]: loss of hydrogen from the alcohol, 91, 55
- OCc1nsnc1F ⇌ O=Cc1nsnc1F + [H][H]: loss of hydrogen from the alcohol, 82, 48
- OCc1nsnc1F + ClCl ⇌ OC(Cl)c1nsnc1F + Cl: chlorination of a saturated carbon, -131, -126
- OCn1ccnc1 + O[N+](=O)[O-] ⇌ O=[N+]([O-])c1cncn1CO + O: nitration of the aromatic ring with nitric acid, -121, -112
- OCn1ccnc1 + ClCl ⇌ OCn1cncc1Cl + Cl: chlorination of the aromatic ring, -112, -109
- OCn1ccnc1 + O[N+](=O)[O-] ⇌ O=[N+]([O-])c1nccn1CO + O: nitration of the aromatic ring with nitric acid, -113, -103
- OCn1ccnc1 ⇌ O=Cn1ccnc1 + [H][H]: loss of hydrogen from the alcohol, 45, 11
- OCn1ccnc1 + ClCl ⇌ OC(Cl)n1ccnc1 + Cl: chlorination of a saturated carbon, -122, -120
- OCn1ccnc1 + ClCl ⇌ OCn1cnc(Cl)c1 + Cl: chlorination of the aromatic ring, -116, -114
- OCn1ccnc1F ⇌ O=Cn1ccnc1F + [H][H]: loss of hydrogen from the alcohol, 50, 16
- OCn1ccnc1F + ClCl ⇌ OCn1cc(Cl)nc1F + Cl: chlorination of the aromatic ring, -113, -111
- OCn1ccnc1F + O[N+](=O)[O-] ⇌ O=[N+]([O-])c1cnc(F)n1CO + O: nitration of the aromatic ring with nitric acid, -118, -108
- OCn1ccnc1F + ClCl ⇌ OC(Cl)n1ccnc1F + Cl: chlorination of a saturated carbon, -120, -116
- OCn1ccnc1F + ClCl ⇌ OCn1c(Cl)cnc1F + Cl: chlorination of the aromatic ring, -109, -107
- OCn1ccnc1F + O[N+](=O)[O-] ⇌ O=[N+]([O-])c1cn(CO)c(F)n1 + O: nitration of the aromatic ring with nitric acid, -112, -107
- OCn1ncnc1F ⇌ O=Cn1ncnc1F + [H][H]: loss of hydrogen from the alcohol, 67, 32
- OCn1ncnc1F + ClCl ⇌ OCn1nc(Cl)nc1F + Cl: chlorination of the aromatic ring, -110, -108
- OCn1ncnc1F + O[N+](=O)[O-] ⇌ O=[N+]([O-])c1nc(F)n(CO)n1 + O: nitration of the aromatic ring with nitric acid, -87, -82
- OCn1ncnc1F + ClCl ⇌ OC(Cl)n1ncnc1F + Cl: chlorination of a saturated carbon, -121, -118
- OCn1nnnc1Cl + ClCl ⇌ OC(Cl)n1nnnc1Cl + Cl: chlorination of a saturated carbon, -116, -112
- OCn1nnnc1Cl ⇌ O=Cn1nnnc1Cl + [H][H]: loss of hydrogen from the alcohol, 76, 41
- ON=C(O)C1CNCO1 + C ⇌ CC1CNCO1 + OC=NO: exchange of groups with methane, 27, 17
- ON=C(O)C1CNCO1 + ClCl ⇌ ON=C(O)C1(Cl)CNCO1 + Cl: chlorination of a saturated carbon, -126, -123
- ON=C(O)C1CNCO1 + ClCl ⇌ ON=C(O)C1OCNC1Cl + Cl: chlorination of a saturated carbon, -120, -117
- ON=C(O)C1CNCO1 + [H][H] ⇌ ONC(O)C1CNCO1: hydrogenation of the C=N bond, -44, -6